Computed conformers (gas phase, atoms numbered as in the SMILES, hydrogens last, ±0.1 kcal/mol)

**CC(=O)N/C=C/c1cccc(CO)c1**

| conformer | shape | ΔE (kcal/mol) |
| --- | --- | --- |
| 1 | C1-C2-N4-C5 179°; C2-N4-C5-C6 -179°; C5-C6-C7-C8 -2°; C10-C11-C12-O13 -132°; C11-C12-O13-H26 55° | 0.00 |
| 2 | C1-C2-N4-C5 -178°; C2-N4-C5-C6 179°; C5-C6-C7-C8 -179°; C10-C11-C12-O13 -50°; C11-C12-O13-H26 -55° | 0.06 |
| 3 | C1-C2-N4-C5 180°; C2-N4-C5-C6 180°; C5-C6-C7-C8 -5°; C10-C11-C12-O13 174°; C11-C12-O13-H26 178° | 1.00 |
| 4 | C1-C2-N4-C5 -178°; C2-N4-C5-C6 -179°; C5-C6-C7-C8 -175°; C10-C11-C12-O13 -180°; C11-C12-O13-H26 -179° | 1.10 |
| 5 | C1-C2-N4-C5 -177°; C2-N4-C5-C6 178°; C5-C6-C7-C8 171°; C10-C11-C12-O13 -17°; C11-C12-O13-H26 177° | 1.14 |

**CC(=O)N/C=C/c1cccc(N(C)C)c1**

| conformer | shape | ΔE (kcal/mol) |
| --- | --- | --- |
| 1 | C1-C2-N4-C5 180°; C2-N4-C5-C6 -178°; C5-C6-C7-C8 -168°; C10-C11-N12-C13 166° | 0.00 |
| 2 | C1-C2-N4-C5 -178°; C2-N4-C5-C6 180°; C5-C6-C7-C8 -174°; C10-C11-N12-C13 -178° | 0.26 |
| 3 | C1-C2-N4-C5 177°; C2-N4-C5-C6 -179°; C5-C6-C7-C8 11°; C10-C11-N12-C13 162° | 0.26 |
| 4 | C1-C2-N4-C5 -1°; C2-N4-C5-C6 -178°; C5-C6-C7-C8 15°; C10-C11-N12-C13 -164° | 1.44 |
| 5 | C1-C2-N4-C5 2°; C2-N4-C5-C6 176°; C5-C6-C7-C8 160°; C10-C11-N12-C13 -19° | 1.58 |